**Proton affinities, computed (isolated molecules, 298.15 K, ±0.02 eV)**

OB(O)c1cnno1:

| ion formed | atom | proton affinity (eV) |
| --- | --- | --- |
| OB(O)c1c[nH+]no1 | N | 8.674 |
| OB(O)c1cn[nH+]o1 | N | 8.385 |
| OB([OH2+])c1cnno1 | O | 7.335 |

OB(O)c1cnns1:

| ion formed | atom | proton affinity (eV) |
| --- | --- | --- |
| OB(O)c1c[nH+]ns1 | N | 9.307 |
| OB(O)c1cn[nH+]s1 | N | 9.063 |